Bond strengths, calculated (isolated molecules, 298.15 K, from a machine-learned potential, ±0.4 kcal/mol)

**CN(C)CNCO**

| bond | radicals formed | bond dissociation enthalpy (kcal/mol) |
| --- | --- | --- |
| C-N | [CH3] + C[N]CNCO | 81.8 |
| C-N | C[N]C + [CH2]NCO | 77.4 |
| C-N | [CH2]N(C)C + [NH]CO | 81.1 |
| C-N | CN(C)C[NH] + [CH2]O | 88.2 |
| C-O | [CH2]NCN(C)C + [OH] | 94.9 |
| C-H | [CH2]N(C)CNCO + [H] | 96.2 |
| C-H | CN(C)[CH]NCO + [H] | 94.5 |
| N-H | CN(C)C[N]CO + [H] | 99.9 |
| C-H | CN(C)CN[CH]O + [H] | 94.2 |
| O-H | CN(C)CNC[O] + [H] | 107.6 |

**CN(C)CNCS**

| bond | radicals formed | bond dissociation enthalpy (kcal/mol) |
| --- | --- | --- |
| C-N | [CH3] + C[N]CNCS | 80.2 |
| C-N | C[N]C + [CH2]NCS | 74.9 |
| C-N | [CH2]N(C)C + [NH]CS | 78.3 |
| C-N | CN(C)C[NH] + [CH2]S | 78.9 |
| C-S | [CH2]NCN(C)C + [SH] | 69.3 |
| C-H | [CH2]N(C)CNCS + [H] | 93.0 |
| C-H | CN(C)[CH]NCS + [H] | 91.8 |
| N-H | CN(C)C[N]CS + [H] | 96.2 |
| C-H | CN(C)CN[CH]S + [H] | 90.5 |
| S-H | CN(C)CNC[S] + [H] | 85.0 |

**CNC**

| bond | radicals formed | bond dissociation enthalpy (kcal/mol) |
| --- | --- | --- |
| C-N | [CH3] + C[NH] | 81.2 |
| C-H | [CH2]NC + [H] | 92.2 |
| N-H | C[N]C + [H] | 93.8 |